Computed bond strengths (gas phase, 298.15 K, some bonds left out, ±2 kJ/mol)

**CCc1cccc(NCC(=O)OC)c1**

| bond | radicals formed | bond dissociation enthalpy (kJ/mol) |
| --- | --- | --- |
| C-N | CCc1cccc([NH])c1 + [CH2]C(=O)OC | 290.0 |
| C-C | [CH3] (methyl radical) + [CH2]c1cccc(NCC(=O)OC)c1 | 323.9 |
| C-H | CCc1cccc(N[CH]C(=O)OC)c1 + [H] (hydrogen atom) | 329.7 |
| C-C | [CH2]Nc1cccc(CC)c1 + CO[C]=O | 354.9 |
| C-H | C[CH]c1cccc(NCC(=O)OC)c1 + [H] (hydrogen atom) | 366.8 |
| N-H | CCc1cccc([N]CC(=O)OC)c1 + [H] (hydrogen atom) | 383.6 |
| C-H | [CH2]OC(=O)CNc1cccc(CC)c1 + [H] (hydrogen atom) | 417.6 |
| C-N | CCc1c[c]ccc1 + COC(=O)C[NH] | 421.2 |
| C-H | [CH2]Cc1cccc(NCC(=O)OC)c1 + [H] (hydrogen atom) | 425.5 |
| C-O | CCc1cccc(NC[C]=O)c1 + C[O] (methoxy radical) | 426.1 |
| C-C | [CH2]C (ethyl radical) + COC(=O)CNc1c[c]ccc1 | 426.4 |
| C-H | CCc1c[c]cc(NCC(=O)OC)c1 + [H] (hydrogen atom) | 469.6 |
| C-H | CCc1[c]c(NCC(=O)OC)ccc1 + [H] (hydrogen atom) | 471.1 |
| C-H | CCc1cc[c]c(NCC(=O)OC)c1 + [H] (hydrogen atom) | 472.8 |
| C-H | CCc1[c]ccc(NCC(=O)OC)c1 + [H] (hydrogen atom) | 475.3 |

**C=Cc1cccc(CCOC(C)=O)c1**

| bond | radicals formed | bond dissociation enthalpy (kJ/mol) |
| --- | --- | --- |
| C-C | [CH2]c1cccc(C=C)c1 + [CH2]OC(C)=O | 325.7 |
| C-H | C=Cc1cccc([CH]COC(C)=O)c1 + [H] (hydrogen atom) | 372.9 |
| C-O | [CH2]Cc1cccc(C=C)c1 + CC([O])=O | 376.6 |
| C-C | C=Cc1cccc(CCO[C]=O)c1 + [CH3] (methyl radical) | 394.6 |
| C-H | C=Cc1cccc(C[CH]OC(C)=O)c1 + [H] (hydrogen atom) | 411.8 |
| C-H | [CH2]C(=O)OCCc1cccc(C=C)c1 + [H] (hydrogen atom) | 412.3 |
| C-O | C=Cc1cccc(CC[O])c1 + C[C]=O (acetyl radical) | 419.1 |
| C-H | C=[C]c1cccc(CCOC(C)=O)c1 + [H] (hydrogen atom) | 432.5 |
| C-C | C=Cc1c[c]ccc1 + [CH2]COC(C)=O | 435.8 |
| C-H | [CH]=Cc1cccc(CCOC(C)=O)c1 + [H] (hydrogen atom) | 464.2 |
| C-H | C=Cc1[c]c(CCOC(C)=O)ccc1 + [H] (hydrogen atom) | 469.2 |
| C-H | C=Cc1c[c]cc(CCOC(C)=O)c1 + [H] (hydrogen atom) | 471.4 |
| C-H | C=Cc1cc[c]c(CCOC(C)=O)c1 + [H] (hydrogen atom) | 471.9 |
| C-H | C=Cc1[c]ccc(CCOC(C)=O)c1 + [H] (hydrogen atom) | 473.5 |
| C-C | [CH]=C (vinyl radical) + CC(=O)OCCc1c[c]ccc1 | 484.9 |

**CC(=O)c1cccc(NC(=O)CCl)c1**

| bond | radicals formed | bond dissociation enthalpy (kJ/mol) |
| --- | --- | --- |
| C-Cl | [CH2]C(=O)Nc1cccc(C(C)=O)c1 + [Cl] (chlorine atom) | 332.4 |
| C-C | CC(=O)c1cccc(N[C]=O)c1 + [CH2]Cl | 356.9 |
| C-C | [CH3] (methyl radical) + O=[C]c1cccc(NC(=O)CCl)c1 | 357.8 |
| C-N | CC(=O)c1cccc([NH])c1 + O=[C]CCl | 360.0 |
| C-H | CC(=O)c1cccc(NC(=O)[CH]Cl)c1 + [H] (hydrogen atom) | 388.2 |
| C-H | [CH2]C(=O)c1cccc(NC(=O)CCl)c1 + [H] (hydrogen atom) | 403.9 |
| C-C | C[C]=O (acetyl radical) + O=C(CCl)Nc1c[c]ccc1 | 410.5 |
| N-H | CC(=O)c1cccc([N]C(=O)CCl)c1 + [H] (hydrogen atom) | 419.0 |
| C-H | CC(=O)c1[c]c(NC(=O)CCl)ccc1 + [H] (hydrogen atom) | 469.8 |
| C-H | CC(=O)c1[c]ccc(NC(=O)CCl)c1 + [H] (hydrogen atom) | 471.4 |
| C-H | CC(=O)c1c[c]cc(NC(=O)CCl)c1 + [H] (hydrogen atom) | 472.5 |
| C-H | CC(=O)c1cc[c]c(NC(=O)CCl)c1 + [H] (hydrogen atom) | 474.8 |
| C-N | CC(=O)c1c[c]ccc1 + [NH]C(=O)CCl | 474.9 |

**NCC(Cl)c1cccs1**

| bond | radicals formed | bond dissociation enthalpy (kJ/mol) |
| --- | --- | --- |
| C-C | [CH2]N + Cl[CH]c1cccs1 | 287.7 |
| C-Cl | NC[CH]c1cccs1 + [Cl] (chlorine atom) | 294.9 |
| C-H | NC[C](Cl)c1cccs1 + [H] (hydrogen atom) | 350.9 |
| C-N | [NH2] (amino radical) + [CH2]C(Cl)c1cccs1 | 364.5 |
| C-H | N[CH]C(Cl)c1cccs1 + [H] (hydrogen atom) | 375.6 |
| N-H | [NH]CC(Cl)c1cccs1 + [H] (hydrogen atom) | 424.7 |
| C-C | NC[CH]Cl + [c]1cccs1 | 442.3 |
| C-H | NCC(Cl)c1[c]ccs1 + [H] (hydrogen atom) | 484.1 |
| C-H | NCC(Cl)c1c[c]cs1 + [H] (hydrogen atom) | 484.2 |
| C-H | NCC(Cl)c1cc[c]s1 + [H] (hydrogen atom) | 492.4 |

**CC(=O)OC1CC(CO)C(=O)O1**

| bond | radicals formed | bond dissociation enthalpy (kJ/mol) |
| --- | --- | --- |
| C-C | CC(=O)OC1C[CH]C(=O)O1 + [CH2]O | 352.7 |
| C-O | CC([O])=O + O=C1O[CH]CC1CO | 383.3 |
| C-H | CC(=O)OC1C[C](CO)C(=O)O1 + [H] (hydrogen atom) | 393.1 |
| C-C | [CH3] (methyl radical) + O=[C]OC1CC(CO)C(=O)O1 | 397.1 |
| C-H | CC(=O)OC1CC([CH]O)C(=O)O1 + [H] (hydrogen atom) | 397.5 |
| C-O | [CH2]C1CC(OC(C)=O)OC1=O + [OH] (hydroxyl radical) | 403.9 |
| C-O | C[C]=O (acetyl radical) + [O]C1CC(CO)C(=O)O1 | 410.4 |
| C-H | [CH2]C(=O)OC1CC(CO)C(=O)O1 + [H] (hydrogen atom) | 413.9 |
| C-H | CC(=O)O[C]1CC(CO)C(=O)O1 + [H] (hydrogen atom) | 422.2 |
| C-H | CC(=O)OC1[CH]C(CO)C(=O)O1 + [H] (hydrogen atom) | 423.4 |
| O-H | CC(=O)OC1CC(C[O])C(=O)O1 + [H] (hydrogen atom) | 449.9 |

**c1ccc(CC2CCN(C3CC3)C2)cc1**

| bond | radicals formed | bond dissociation enthalpy (kJ/mol) |
| --- | --- | --- |
| C-C | [CH2]c1ccccc1 (benzyl radical) + [CH]1CCN(C2CC2)C1 | 317.2 |
| C-H | [CH](c1ccccc1)C1CCN(C2CC2)C1 + [H] (hydrogen atom) | 370.4 |
| C-N | c1ccc(CC2CC[N]C2)cc1 + [CH]1CC1 | 371.5 |
| C-H | [CH]1CC(Cc2ccccc2)CN1C1CC1 + [H] (hydrogen atom) | 380.9 |
| C-H | [CH]1C(Cc2ccccc2)CCN1C1CC1 + [H] (hydrogen atom) | 387.0 |
| C-H | c1ccc(C[C]2CCN(C3CC3)C2)cc1 + [H] (hydrogen atom) | 403.8 |
| C-H | [CH]1CN(C2CC2)CC1Cc1ccccc1 + [H] (hydrogen atom) | 409.0 |
| C-H | c1ccc(CC2CCN([C]3CC3)C2)cc1 + [H] (hydrogen atom) | 416.2 |
| C-C | [c]1ccccc1 (phenyl radical) + [CH2]C1CCN(C2CC2)C1 | 433.4 |
| C-H | [CH]1CC1N1CCC(Cc2ccccc2)C1 + [H] (hydrogen atom) | 459.0 |
| C-H | [c]1ccccc1CC1CCN(C2CC2)C1 + [H] (hydrogen atom) | 469.9 |
| C-H | [c]1cccc(CC2CCN(C3CC3)C2)c1 + [H] (hydrogen atom) | 470.1 |
| C-H | [c]1ccc(CC2CCN(C3CC3)C2)cc1 + [H] (hydrogen atom) | 472.1 |

**C=CC(OC=Cc1ccccc1)N(C)C**

| bond | radicals formed | bond dissociation enthalpy (kJ/mol) |
| --- | --- | --- |
| C-O | C=C[CH]N(C)C + [O]C=Cc1ccccc1 | 175.6 |
| C-N | C=C[CH]OC=Cc1ccccc1 + C[N]C | 286.8 |
| C-N | C=CC([N]C)OC=Cc1ccccc1 + [CH3] (methyl radical) | 344.1 |
| C-H | C=C[C](OC=Cc1ccccc1)N(C)C + [H] (hydrogen atom) | 346.5 |
| C-H | [CH2]N(C)C(C=C)OC=Cc1ccccc1 + [H] (hydrogen atom) | 395.3 |
| C-C | [CH]=C (vinyl radical) + CN(C)[CH]OC=Cc1ccccc1 | 404.3 |
| C-O | C=CC([O])N(C)C + [CH]=Cc1ccccc1 | 424.1 |
| C-H | C=CC(OC=[C]c1ccccc1)N(C)C + [H] (hydrogen atom) | 442.7 |
| C-H | C=CC(O[C]=Cc1ccccc1)N(C)C + [H] (hydrogen atom) | 452.7 |
| C-H | C=[C]C(OC=Cc1ccccc1)N(C)C + [H] (hydrogen atom) | 458.7 |
| C-H | [CH]=CC(OC=Cc1ccccc1)N(C)C + [H] (hydrogen atom) | 470.4 |
| C-H | C=CC(OC=Cc1c[c]ccc1)N(C)C + [H] (hydrogen atom) | 470.5 |
| C-H | C=CC(OC=Cc1[c]cccc1)N(C)C + [H] (hydrogen atom) | 471.2 |
| C-H | C=CC(OC=Cc1cc[c]cc1)N(C)C + [H] (hydrogen atom) | 472.3 |
| C-C | [CH]=COC(C=C)N(C)C + [c]1ccccc1 (phenyl radical) | 503.6 |

**CC1(N)SC1(Cl)[N+](=O)[O-]**

| bond | radicals formed | bond dissociation enthalpy (kJ/mol) |
| --- | --- | --- |
| C-N | C[C]1SC1(Cl)[N+](=O)[O-] + [NH2] (amino radical) | 374.3 |
| C-C | [CH3] (methyl radical) + N[C]1SC1(Cl)[N+](=O)[O-] | 375.8 |